Computed conformers (gas phase, atoms numbered as in the SMILES, hydrogens last, ±0.1 kcal/mol):

**C=C/C=C(\S)C(=O)c1ccc(C)cc1**

conformer: shape, relative energy (kcal/mol)
1: C1-C2-C3-C4 -179°; C3-C4-S5-H19 -167°; C3-C4-C6-O7 156°; C4-C6-C8-C9 -40°, 0.00
2: C1-C2-C3-C4 -21°; C3-C4-S5-H19 -165°; C3-C4-C6-O7 155°; C4-C6-C8-C9 145°, 2.68
3: C1-C2-C3-C4 -20°; C3-C4-S5-H19 -165°; C3-C4-C6-O7 155°; C4-C6-C8-C9 -40°, 2.68
4: C1-C2-C3-C4 178°; C3-C4-S5-H19 172°; C3-C4-C6-O7 -38°; C4-C6-C8-C9 -29°, 3.41
5: C1-C2-C3-C4 174°; C3-C4-S5-H19 -31°; C3-C4-C6-O7 35°; C4-C6-C8-C9 -155°, 4.52

**C=C/C=C(/S)C(=O)c1cccs1**

1: C1-C2-C3-C4 -180°; C3-C4-S5-H17 149°; C3-C4-C6-O7 -123°; C4-C6-C8-C9 9°, 0.00
2: C1-C2-C3-C4 180°; C3-C4-S5-H17 147°; C3-C4-C6-O7 -119°; C4-C6-C8-C9 -174°, 1.05
3: C1-C2-C3-C4 -178°; C3-C4-S5-H17 11°; C3-C4-C6-O7 -52°; C4-C6-C8-C9 -12°, 1.96
4: C1-C2-C3-C4 -38°; C3-C4-S5-H17 -147°; C3-C4-C6-O7 117°; C4-C6-C8-C9 -7°, 3.06
5: C1-C2-C3-C4 -178°; C3-C4-S5-H17 -3°; C3-C4-C6-O7 -76°; C4-C6-C8-C9 175°, 3.47

**C=C/C=C(/S)C(=O)c1ccncc1**

1: C1-C2-C3-C4 -179°; C3-C4-S5-H18 152°; C3-C4-C6-O7 -133°; C4-C6-C8-C9 -160°, 0.00
2: C1-C2-C3-C4 -179°; C3-C4-S5-H18 13°; C3-C4-C6-O7 -45°; C4-C6-C8-C9 -27°, 1.86
3: C1-C2-C3-C4 -40°; C3-C4-S5-H18 -152°; C3-C4-C6-O7 125°; C4-C6-C8-C9 -19°, 2.70
4: C1-C2-C3-C4 -38°; C3-C4-S5-H18 140°; C3-C4-C6-O7 -78°; C4-C6-C8-C9 175°, 4.09
5: C1-C2-C3-C4 -39°; C3-C4-S5-H18 -6°; C3-C4-C6-O7 -73°; C4-C6-C8-C9 -11°, 5.99

**C=C/C=C(\S)C(=O)c1ccncc1**

1: C1-C2-C3-C4 179°; C3-C4-S5-H18 170°; C3-C4-C6-O7 -162°; C4-C6-C8-C9 -138°, 0.00
2: C1-C2-C3-C4 -18°; C3-C4-S5-H18 -168°; C3-C4-C6-O7 160°; C4-C6-C8-C9 -45°, 2.70
3: C1-C2-C3-C4 -176°; C3-C4-S5-H18 -161°; C3-C4-C6-O7 35°; C4-C6-C8-C9 33°, 3.70
4: C1-C2-C3-C4 175°; C3-C4-S5-H18 -33°; C3-C4-C6-O7 30°; C4-C6-C8-C9 34°, 4.64

**C=C/C=C(/S)C(N)=O**

1: C1-C2-C3-C4 179°; C3-C4-S5-H13 -131°; C3-C4-C6-N7 -156°; C4-C6-N7-H14 10°, 0.00
2: C1-C2-C3-C4 176°; C3-C4-S5-H13 -158°; C3-C4-C6-N7 -41°; C4-C6-N7-H14 -15°, 1.04
3: C1-C2-C3-C4 179°; C3-C4-S5-H13 25°; C3-C4-C6-N7 -156°; C4-C6-N7-H14 175°, 1.40
4: C1-C2-C3-C4 177°; C3-C4-S5-H13 8°; C3-C4-C6-N7 -40°; C4-C6-N7-H14 -17°, 3.07
5: C1-C2-C3-C4 -42°; C3-C4-S5-H13 -161°; C3-C4-C6-N7 -43°; C4-C6-N7-H14 172°, 4.51

**C=C/C=C(\S)C(N)=O**

1: C1-C2-C3-C4 -180°; C3-C4-S5-H13 -169°; C3-C4-C6-N7 -20°; C4-C6-N7-H14 -173°, 0.00
2: C1-C2-C3-C4 -177°; C3-C4-S5-H13 -128°; C3-C4-C6-N7 -167°; C4-C6-N7-H14 172°, 0.19
3: C1-C2-C3-C4 -178°; C3-C4-S5-H13 15°; C3-C4-C6-N7 -24°; C4-C6-N7-H14 -173°, 3.31
4: C1-C2-C3-C4 -35°; C3-C4-S5-H13 -144°; C3-C4-C6-N7 -161°; C4-C6-N7-H14 171°, 3.81